**Conformers, computed (gas phase, atoms numbered as in the SMILES, hydrogens last, ±0.004 eV)**

C[C@H](C[P@](C)c1csnn1)[C@@H]1CCCC[C@H](O)O1

conformer	shape	relative energy (eV)
1	C1-C2-C3-P4 67°; C2-C3-P4-C5 169°; C3-P4-C6-C7 -135°; C1-C2-C11-C12 -172°; C15-C16-O17-H39 -169°	0.000
2	C1-C2-C3-P4 74°; C2-C3-P4-C5 173°; C3-P4-C6-C7 -126°; C1-C2-C11-C12 -172°; C15-C16-O17-H39 177°	0.007
3	C1-C2-C3-P4 142°; C2-C3-P4-C5 174°; C3-P4-C6-C7 -121°; C1-C2-C11-C12 53°; C15-C16-O17-H39 176°	0.034
4	C1-C2-C3-P4 101°; C2-C3-P4-C5 169°; C3-P4-C6-C7 -116°; C1-C2-C11-C12 -68°; C15-C16-O17-H39 167°	0.040
5	C1-C2-C3-P4 78°; C2-C3-P4-C5 175°; C3-P4-C6-C7 -127°; C1-C2-C11-C12 59°; C15-C16-O17-H39 -63°	0.077

CC(=O)/C=C/C=C/C=C/c1ccc(C)cc1

conformer	shape	relative energy (eV)
1	C1-C2-C4-C5 0°; C4-C5-C6-C7 -180°; C6-C7-C8-C9 180°; C8-C9-C10-C11 3°	0.000
2	C1-C2-C4-C5 -179°; C4-C5-C6-C7 -180°; C6-C7-C8-C9 -180°; C8-C9-C10-C11 -175°	0.011
3	C1-C2-C4-C5 2°; C4-C5-C6-C7 -19°; C6-C7-C8-C9 179°; C8-C9-C10-C11 2°	0.136
4	C1-C2-C4-C5 0°; C4-C5-C6-C7 -180°; C6-C7-C8-C9 -22°; C8-C9-C10-C11 168°	0.145
5	C1-C2-C4-C5 -180°; C4-C5-C6-C7 -179°; C6-C7-C8-C9 -7°; C8-C9-C10-C11 -1°	0.161

CC(=O)/C=C/C=C\C=C/c1ccc(C)cc1

conformer	shape	relative energy (eV)
1	C1-C2-C4-C5 0°; C4-C5-C6-C7 -179°; C6-C7-C8-C9 -173°; C8-C9-C10-C11 -144°	0.000
2	C1-C2-C4-C5 180°; C4-C5-C6-C7 179°; C6-C7-C8-C9 174°; C8-C9-C10-C11 142°	0.009
3	C1-C2-C4-C5 -1°; C4-C5-C6-C7 170°; C6-C7-C8-C9 -47°; C8-C9-C10-C11 -28°	0.053
4	C1-C2-C4-C5 167°; C4-C5-C6-C7 159°; C6-C7-C8-C9 -46°; C8-C9-C10-C11 -47°	0.119
5	C1-C2-C4-C5 175°; C4-C5-C6-C7 165°; C6-C7-C8-C9 -47°; C8-C9-C10-C11 -45°	0.122